Calculated geometry of C#CN1C[C@@H](c2ccccc2)CC1=O, C12H11NO (gas phase, Å, at the energy minimum)

Rotational constants (GHz): 1.868, 0.340, 0.325

25
C12H11NO
C 2.8815 0.2413 4.0356
C 2.3012 -0.1168 3.0432
N 1.6227 -0.4891 1.9426
C 0.5121 0.2917 1.4038
C -0.1046 -0.6656 0.3729
C -0.8827 0.0271 -0.7124
C -2.2459 -0.2162 -0.8631
C -2.9784 0.4187 -1.8618
C -2.3523 1.3092 -2.7241
C -0.9909 1.5615 -2.5821
C -0.2637 0.9255 -1.5845
C 1.0979 -1.4915 -0.0934
C 2.0363 -1.5135 1.0964
O 2.9731 -2.2429 1.2940
H 3.4018 0.5423 4.9092
H 0.8801 1.2072 0.9356
H -0.1836 0.5593 2.1957
H -0.7810 -1.3319 0.9111
H -2.7380 -0.9102 -0.1939
H -4.0350 0.2158 -1.9639
H -2.9182 1.8028 -3.5010
H -0.4958 2.2529 -3.2493
H 0.7951 1.1312 -1.4886
H 0.8473 -2.5022 -0.4022
H 1.6211 -1.0066 -0.9198